**Computed isomers (gas phase, 298.15 K)**

**C8H13F3N6O5S2 (±1.4 kJ/mol)**

isomer: relative enthalpy (kJ/mol)
- CS[C@@](/C(=N\O)S(N)(=O)=O)(c1nnn(C)n1)C(F)(F)[C@](O)(F)CO: 19.3
- CS[C@@](/C(=N\O)S(N)(=O)=O)(c1nnn(C)n1)C(F)(F)[C@@](O)(F)CO: 12.8
- CS[C@@](/C(=N/O)S(N)(=O)=O)(c1nnn(C)n1)C(F)(F)[C@@](O)(F)CO: 7.1
- CS[C@@](/C(=N/O)S(N)(=O)=O)(c1nnn(C)n1)C(F)(F)[C@](O)(F)CO: 0.0

**C16H16N2O (±3 kJ/mol)**

- C#Cc1cc(C[C@@H](C=O)[C@H](C)c2cc[nH]c2)ccn1: 232.8
- CC(C)c1ccc2nc3ncc(CO)cc3cc2c1: 0.0

**C12H16O2S (±3 kJ/mol)**

- C=C[C@@H](OC/C=C/CCO)c1cccs1: 249.3
- C[S@@](=O)C[C@H](CC=O)Cc1ccccc1: 132.0
- CS(=O)(=O)Cc1cccc(C2CCC2)c1: 130.9
- COc1ccc([C@@H](CC=O)CSC)cc1: 121.7
- Cc1ccc([C@@H]2CC[C@H]2S(C)(=O)=O)cc1: 116.0
- CCc1cccc(/C=C/CS(C)(=O)=O)c1: 98.5
- CC(C)(C)CC(=O)C(=O)Cc1cccs1: 70.2
- C=C(C)C[C@@H](C)OC(=O)Cc1cccs1: 67.6
- CC(C)CSC(=O)COc1ccccc1: 65.2
- CSCOC(=O)c1cccc(C(C)C)c1: 16.0
- CSC[C@@H](OC(C)=O)c1ccc(C)cc1: 2.7
- CC(C)(C)c1cccc(C(=O)OCS)c1: 0.0

**C6H11NO4 (±2 kJ/mol)**

- CC(C)C[C@@H](C(=O)O)[N+](=O)[O-]: 299.4
- CC(=O)N[C@@H](CCO)C(=O)O: 0.0